Calculated geometry (isolated molecules, Å, at the energy minimum)

C[C@H](CO)NNc1nc(N[C@@]23CCC[C@@H]2CCCCSC3)no1, C15H27N5O2S

50
C[C@H](CO)NNc1nc(N[C@@]23CCC[C@@H]2CCCCSC3)no1
C -4.726 -4.293 0.069
C -4.428 -3.009 -0.681
C -5.637 -2.480 -1.436
O -6.109 -3.415 -2.387
N -3.375 -3.298 -1.671
N -2.741 -2.125 -2.119
C -1.687 -1.619 -1.426
N -0.853 -0.712 -1.832
C -0.046 -0.577 -0.724
N 1.005 0.284 -0.767
C 1.734 0.744 0.426
C 2.502 -0.440 1.025
C 3.662 -0.687 0.041
C 3.757 0.585 -0.835
C 2.870 1.626 -0.126
C 3.740 2.360 0.901
C 3.149 3.444 1.809
C 2.201 4.450 1.140
C 0.727 4.229 1.458
S -0.107 2.824 0.683
C 0.753 1.394 1.398
N -0.354 -1.341 0.302
O -1.487 -2.073 -0.195
H -3.845 -4.636 0.612
H -5.048 -5.074 -0.617
H -5.522 -4.126 0.792
H -4.090 -2.241 0.022
H -6.453 -2.290 -0.741
H -5.374 -1.535 -1.919
H -5.325 -3.754 -2.832
H -2.681 -3.910 -1.257
H -2.671 -2.032 -3.117
H 0.875 0.987 -1.478
H 2.876 -0.145 2.007
H 1.862 -1.306 1.164
H 4.592 -0.877 0.576
H 3.465 -1.561 -0.576
H 4.781 0.946 -0.934
H 3.383 0.380 -1.835
H 2.459 2.356 -0.828
H 4.531 2.831 0.311
H 4.248 1.623 1.529
H 2.650 3.001 2.671
H 4.000 3.987 2.225
H 2.447 5.454 1.494
H 2.347 4.461 0.058
H 0.586 4.161 2.538
H 0.141 5.081 1.111
H 1.233 1.687 2.327
H -0.016 0.664 1.646

Rotational constants (GHz): 0.537, 0.100, 0.091

C[C@H](CO)O[C@@H]1c2c(cnnc2N(C)C)[C@@H]1C(C)(C)CF, C15H24FN3O2

45
C[C@H](CO)O[C@@H]1c2c(cnnc2N(C)C)[C@@H]1C(C)(C)CF
C 1.764 -0.973 3.095
C 1.851 -0.119 1.850
C 1.882 1.359 2.211
O 2.028 2.209 1.093
O 0.712 -0.447 1.044
C 0.838 -0.125 -0.314
C -0.191 0.769 -0.975
C -0.362 -0.076 -2.038
C -1.058 0.382 -3.154
N -1.563 1.615 -3.159
N -1.449 2.417 -2.089
C -0.785 2.030 -1.000
N -0.688 2.910 0.090
C -1.339 2.373 1.290
C -1.122 4.277 -0.181
C 0.462 -1.200 -1.432
C -0.324 -2.455 -1.031
C -0.724 -3.194 -2.307
C -1.574 -2.135 -0.213
C 0.562 -3.353 -0.183
F 1.739 -3.668 -0.859
H 0.835 -0.767 3.626
H 2.599 -0.764 3.762
H 1.786 -2.030 2.838
H 2.757 -0.360 1.283
H 0.983 1.600 2.784
H 2.744 1.526 2.860
H 1.159 2.504 0.780
H 1.836 0.268 -0.512
H -1.223 -0.187 -4.058
H -1.011 1.351 1.465
H -2.429 2.387 1.186
H -1.061 2.988 2.145
H -2.198 4.338 -0.359
H -0.610 4.656 -1.059
H -0.863 4.884 0.684
H 1.324 -1.509 -2.026
H -1.368 -2.567 -2.926
H -1.279 -4.101 -2.061
H 0.151 -3.475 -2.890
H -2.273 -1.539 -0.800
H -1.331 -1.587 0.696
H -2.080 -3.061 0.065
H 0.840 -2.858 0.746
H 0.051 -4.292 0.033

Rotational constants (GHz): 0.390, 0.284, 0.188

C[C@H](CO)Oc1nc(NO)cnc1Br, C7H10BrN3O3

24
C[C@H](CO)Oc1nc(NO)cnc1Br
C 0.898 -0.033 2.333
C -0.200 -0.798 1.629
C -0.619 -2.039 2.386
O -1.653 -2.740 1.732
O 0.272 -1.306 0.359
C 0.288 -0.480 -0.687
N -0.092 0.774 -0.570
C -0.050 1.534 -1.670
N -0.384 2.875 -1.451
O -0.858 3.495 -2.631
C 0.358 1.036 -2.897
N 0.737 -0.245 -3.005
C 0.709 -0.991 -1.934
Br 1.227 -2.798 -2.076
H 1.198 0.832 1.748
H 0.542 0.315 3.302
H 1.764 -0.674 2.488
H -1.067 -0.167 1.440
H -1.004 -1.746 3.361
H 0.258 -2.676 2.538
H -1.315 -3.007 0.874
H -1.112 2.942 -0.751
H -0.274 4.251 -2.732
H 0.375 1.645 -3.785

Rotational constants (GHz): 0.532, 0.395, 0.247

C[C@H](CO)S[C@]1(OC(F)(F)F)O[C@]1(N)CP(C)C, C9H17F3NO3PS

35
C[C@H](CO)S[C@]1(OC(F)(F)F)O[C@]1(N)CP(C)C
C -3.186 2.225 -0.152
C -2.734 0.812 0.187
C -2.863 0.515 1.679
O -2.042 1.326 2.486
S -1.014 0.688 -0.419
C -0.489 -0.827 0.334
O -1.274 -1.976 0.044
C -1.343 -2.384 -1.242
F -2.320 -1.783 -1.915
F -0.207 -2.178 -1.909
F -1.597 -3.683 -1.239
O -0.194 -0.829 1.709
C 0.897 -1.095 0.792
N 1.391 -2.410 0.895
C 1.972 -0.047 0.730
P 3.119 -0.264 -0.710
C 4.292 1.083 -0.297
C 2.153 0.563 -2.031
H -2.634 2.947 0.447
H -4.247 2.328 0.073
H -3.038 2.451 -1.207
H -3.326 0.082 -0.365
H -3.895 0.730 1.962
H -2.681 -0.544 1.870
H -1.165 0.930 2.475
H 2.148 -2.571 0.246
H 0.668 -3.107 0.789
H 2.574 -0.152 1.635
H 1.523 0.946 0.727
H 4.876 0.805 0.579
H 3.776 2.024 -0.101
H 4.980 1.225 -1.130
H 2.779 0.652 -2.918
H 1.285 -0.041 -2.295
H 1.816 1.556 -1.730

Rotational constants (GHz): 0.412, 0.280, 0.221

C[C@H](CO)S[C@@]1(OC(F)(F)F)O[C@@]1(N)CP(C)C, C9H17F3NO3PS

35
C[C@H](CO)S[C@@]1(OC(F)(F)F)O[C@@]1(N)CP(C)C
C 1.810 2.670 0.489
C 0.952 1.597 1.143
C 1.173 1.525 2.649
O 2.512 1.242 2.994
S 1.384 0.023 0.324
C -0.028 -1.010 0.738
O 0.336 -2.326 1.108
C 1.125 -2.530 2.188
F 0.943 -1.622 3.141
F 0.833 -3.724 2.678
F 2.418 -2.528 1.873
O -1.072 -0.443 1.465
C -1.369 -0.970 0.127
N -2.215 -2.091 0.143
C -1.715 0.065 -0.903
P -1.842 -0.639 -2.614
C -1.989 0.941 -3.530
C -0.076 -1.024 -2.926
H 1.585 3.635 0.944
H 1.617 2.735 -0.580
H 2.868 2.466 0.645
H -0.106 1.780 0.958
H 0.953 2.507 3.071
H 0.483 0.804 3.090
H 2.703 0.349 2.691
H -2.590 -2.302 -0.770
H -1.794 -2.903 0.567
H -0.973 0.864 -0.884
H -2.689 0.488 -0.646
H -1.194 1.640 -3.262
H -2.954 1.399 -3.322
H -1.936 0.740 -4.600
H 0.041 -1.310 -3.971
H 0.575 -0.178 -2.706
H 0.230 -1.872 -2.313

Rotational constants (GHz): 0.459, 0.258, 0.197

C[C@H](CO)c1cc2[nH]cnc2cc1O, C10H12N2O2

26
C[C@H](CO)c1cc2[nH]cnc2cc1O
C 0.274 -2.418 -1.256
C 0.871 -1.597 -0.118
C 0.620 -2.333 1.191
O 1.440 -1.760 2.208
C 0.371 -0.166 -0.078
C -0.854 0.179 -0.642
C -1.230 1.517 -0.627
N -2.344 2.185 -1.100
C -2.150 3.510 -0.823
N -1.023 3.761 -0.215
C -0.419 2.519 -0.079
C 0.801 2.180 0.504
C 1.174 0.847 0.510
O 2.386 0.544 1.068
H 0.791 -3.373 -1.341
H 0.365 -1.894 -2.205
H -0.783 -2.633 -1.088
H 1.955 -1.561 -0.258
H 0.870 -3.390 1.073
H -0.437 -2.248 1.459
H 1.087 -1.977 3.071
H -1.481 -0.571 -1.102
H -3.134 1.788 -1.573
H -2.883 4.251 -1.093
H 1.445 2.922 0.951
H 2.287 -0.282 1.562

Rotational constants (GHz): 1.392, 0.459, 0.379